## Bond lengths and angles of CN(C[N+](=O)[O-])[C@H]1CC[C@H](C=O)CC[C@H]1[Si](C)(C)C, calculated (gas phase, atoms numbered as in the SMILES, hydrogens last)

{"bond": "C1-N2", "length_angstrom": 1.455}
{"bond": "N2-C3", "length_angstrom": 1.407}
{"bond": "C3-N4", "length_angstrom": 1.540}
{"bond": "N4=O5", "length_angstrom": 1.223}
{"bond": "N4-O6", "length_angstrom": 1.222}
{"bond": "N2-C7", "length_angstrom": 1.477}
{"bond": "C7-C8", "length_angstrom": 1.534}
{"bond": "C8-C9", "length_angstrom": 1.531}
{"bond": "C9-C10", "length_angstrom": 1.536}
{"bond": "C10-C11", "length_angstrom": 1.510}
{"bond": "C11=O12", "length_angstrom": 1.206}
{"bond": "C10-C13", "length_angstrom": 1.521}
{"bond": "C13-C14", "length_angstrom": 1.528}
{"bond": "C14-C15", "length_angstrom": 1.543}
{"bond": "C15-Si16", "length_angstrom": 1.893}
{"bond": "Si16-C17", "length_angstrom": 1.871}
{"bond": "Si16-C18", "length_angstrom": 1.871}
{"bond": "Si16-C19", "length_angstrom": 1.874}
{"bond": "C15-C7", "length_angstrom": 1.540}

{"angle": "C1-N2-C3", "value_degrees": 115.5}
{"angle": "C1-N2-C7", "value_degrees": 117.4}
{"angle": "C3-N2-C7", "value_degrees": 115.8}
{"angle": "N2-C3-N4", "value_degrees": 114.1}
{"angle": "C3-N4-O5", "value_degrees": 116.8}
{"angle": "C3-N4-O6", "value_degrees": 117.8}
{"angle": "O5-N4-O6", "value_degrees": 125.3}
{"angle": "N2-C7-C8", "value_degrees": 112.5}
{"angle": "N2-C7-C15", "value_degrees": 112.2}
{"angle": "C8-C7-C15", "value_degrees": 113.8}
{"angle": "C7-C8-C9", "value_degrees": 114.2}
{"angle": "C8-C9-C10", "value_degrees": 113.5}
{"angle": "C9-C10-C11", "value_degrees": 108.2}
{"angle": "C9-C10-C13", "value_degrees": 116.0}